# Computed bond dissociation enthalpy by substituent (gas phase, 298.15 K, ±0.5 kcal/mol)

substituent: molecule; product; bond dissociation enthalpy (kcal/mol)
formyl: CN(C)COC(=O)NCC=O; CN(C)COC(=O)N[CH]C=O + [H]; 79.0
phenyl: CN(C)COC(=O)NCc1ccccc1; CN(C)COC(=O)N[CH]c1ccccc1 + [H]; 83.1
amino: CN(C)COC(=O)NCN; CN(C)COC(=O)N[CH]N + [H]; 91.8
cyclopropyl: CN(C)COC(=O)NCC1CC1; CN(C)COC(=O)N[CH]C1CC1 + [H]; 93.6
hydroxy: CN(C)COC(=O)NCO; CN(C)COC(=O)N[CH]O + [H]; 94.4
hydroxymethyl: CN(C)COC(=O)NCCO; CN(C)COC(=O)N[CH]CO + [H]; 94.5
H: CNC(=O)OCN(C)C; [CH2]NC(=O)OCN(C)C + [H]; 94.6
isopropyl: CC(C)CNC(=O)OCN(C)C; CC(C)[CH]NC(=O)OCN(C)C + [H]; 94.9